Tautomeric equilibria, calculated (isolated molecules, 298.15 K, ±0.7 kcal/mol)

tautomer A	tautomer B	ΔH (A to B) (kcal/mol)	ΔG (A to B) (kcal/mol)	B at equilibrium (%)
COc1cccc(C(=O)NCN(C)C)c1	COc1cccc(C(O)=NCN(C)C)c1	9.1	9.6	<1